Bonds broken and formed (calculated, gas phase, 298.15 K, bond dissociation enthalpies in kcal/mol, ±0.6 kcal/mol)

CC(=O)Cc1cccc(S)c1 + chloromethane (CCl) → methanethiol (CS) + CC(=O)Cc1cccc(Cl)c1; broken S-C in CC(=O)Cc1cccc(S)c1 87.9, C-Cl in chloromethane (CCl) 83.6; formed S-C in methanethiol (CS) 74.4, C-Cl in CC(=O)Cc1cccc(Cl)c1 96.8; ΔH 171.5 - 171.2 = 0.3 kcal/mol

CC(=O)Nc1cccc(-c2ccccc2)c1 + hydrogen chloride (Cl) → chlorobenzene (Clc1ccccc1) + acetamidobenzene (CC(=O)Nc1ccccc1); broken C-C in CC(=O)Nc1cccc(-c2ccccc2)c1 118.1, Cl-H in hydrogen chloride (Cl) 103.0; formed C-Cl in chlorobenzene (Clc1ccccc1) 96.9, C-H in acetamidobenzene (CC(=O)Nc1ccccc1) 112.6; ΔH 221.1 - 209.5 = 11.6 kcal/mol

CC(=O)Nc1cccc(C=O)c1 + methane (C) → CC(=O)Nc1ccc(C)c(C=O)c1 + hydrogen ([H][H]); broken C-H in CC(=O)Nc1cccc(C=O)c1 114.1, C-H in methane (C) 104.7; formed C-C in CC(=O)Nc1ccc(C)c(C=O)c1 103.4, H-H in hydrogen ([H][H]) 104.1; ΔH 218.8 - 207.5 = 11.3 kcal/mol